Calculated enthalpies of isomers (isolated molecules, 298.15 K)

C7H9NO3 (±0.2 kcal/mol)

| isomer | ΔH relative to the lowest isomer listed (kcal/mol) |
| --- | --- |
| COC(=O)[C@@H]1CO[C@@H](C#N)C1 | 0.0 |
| COC(=O)[C@@H]1CO[C@H](C#N)C1 | 0.6 |

C19H28N2O (±0.3 kcal/mol)

| isomer | ΔH relative to the lowest isomer listed (kcal/mol) |
| --- | --- |
| O=C(C[C@@H]1CCC[C@@H]2CCC[C@H]2NC1)[C@H]1CCc2cc[nH]c21 | 0.0 |
| O=C(C[C@@H]1CCC[C@@H]2CCC[C@H]2NC1)[C@@H]1CCc2cc[nH]c21 | 0.9 |
| O=C(C[C@@H]1CCC[C@H]2CCC[C@@H]2NC1)[C@H]1CCc2cc[nH]c21 | 1.0 |
| O=C(C[C@@H]1CCC[C@H]2CCC[C@@H]2NC1)[C@@H]1CCc2cc[nH]c21 | 1.4 |

C7H13O2P (±0.5 kcal/mol)

| isomer | ΔH relative to the lowest isomer listed (kcal/mol) |
| --- | --- |
| CP(C)C(CC=O)CC=O | 0.0 |
| C[C@@H](O)/C=C/C(=O)P(C)C | 3.0 |
| COC(=O)C[P@@H]C1CCC1 | 5.6 |
| COC(=O)[P@@H]CC1CCC1 | 8.6 |
| CP(C)/C=C(\O)C[C@@H]1CO1 | 21.2 |

C7H13NO2 (±0.2 kcal/mol)

| isomer | ΔH relative to the lowest isomer listed (kcal/mol) |
| --- | --- |
| C[C@@H]1C[C@H](N(C)C)C(=O)O1 | 0.0 |
| C[C@@H]1C[C@@H](N(C)C)C(=O)O1 | 0.8 |

C8H17NO2 (±0.5 kcal/mol)

| isomer | ΔH relative to the lowest isomer listed (kcal/mol) |
| --- | --- |
| CC[C@@H](CN(C)C)C(=O)OC | 0.0 |
| CC[C@@H](CC(=O)OC)N(C)C | 1.2 |

C7H9BO4 (±0.2 kcal/mol)

| isomer | ΔH relative to the lowest isomer listed (kcal/mol) |
| --- | --- |
| C#CC/C(O)=C/C(=O)CB(O)O | 0.0 |
| C#CC/C(O)=C\C(=O)CB(O)O | 8.2 |